Enthalpies of isomers of C11H17NO6S2 (computed, isolated molecules, 298.15 K, from a machine-learned potential, ±0.3 kcal/mol):

| isomer | relative enthalpy (kcal/mol) |
| --- | --- |
| O=C(O)[C@H](O)O[C@]12CCC[C@@H](S)S[C@]1(/C=N\O)OCC2 | 8.1 |
| O=C(O)[C@H](O)O[C@]12CCC[C@H](S)S[C@@]1(/C=N\O)OCC2 | 5.5 |
| O=C(O)[C@H](O)O[C@]12CCC[C@@H](S)S[C@]1(/C=N/O)OCC2 | 3.4 |
| O=C(O)[C@H](O)O[C@]12CCC[C@@H](S)S[C@@]1(/C=N/O)OCC2 | 0.0 |